Calculated reaction thermochemistry (isolated molecules, 298.15 K, ±0.7 kcal/mol)

| reaction | ΔH (kcal/mol) |
| --- | --- |
| CSC1CCN(O)C(=O)C1 + chlorine, ClCl → CSC1CC(=O)N(O)C(Cl)C1 + hydrogen chloride, Cl | -31.1 |
| CSC1CCN(O)C(=O)C1 + hydrogen peroxide, OO → CS(=O)C1CCN(O)C(=O)C1 + water, O | -51.9 |